Calculated enthalpies of isomers of C8H11NO2 (isolated molecules, 298.15 K, ±0.009 eV)

isomer,ΔH relative to the lowest isomer listed (eV)
C=C/C=N/OC(=O)CC1CC1,0.000
C=C/C=N\OC(=O)CC1CC1,0.031